## Enthalpies of isomers (calculated, gas phase, 298.15 K, machine-learned potential, ±0.01 eV)

### C8H16N2OSi

isomer	ΔH relative to the lowest isomer listed (eV)
C[Si](C)(C)C[C@](N)(C#N)[C@@H]1CO1	0.000
C[Si](C)(C)C[C@](N)(C#N)[C@H]1CO1	0.009

### C4H9OPS

isomer	ΔH relative to the lowest isomer listed (eV)
CSC[P@H][C@@H]1CO1	0.000
CSC[P@H][C@H]1CO1	0.000

### C4H8ClFO

isomer	ΔH relative to the lowest isomer listed (eV)
OCC[C@H](F)CCl	0.138
OC[C@H](CF)CCl	0.219
OC[C@H](Cl)CCF	0.100
O[C@H](Cl)CCCF	0.000
OCC[C@H](Cl)CF	0.190
O[C@H](CCl)CCF	0.048

### C9H15NO3

isomer	ΔH relative to the lowest isomer listed (eV)
CN(C)[C@H]1CC[C@H](CC(=O)O)C1=O	0.000
CN(C)[C@H]1CC[C@@H](CC(=O)O)C1=O	0.041